Reaction energies (calculated, isolated molecules, 298.15 K, ±0.03 eV):

{"reaction": "NCOC(=O)NCCO + Br ⇌ O=C(NCCO)OCBr + N", "reaction_enthalpy_ev": 0.100}
{"reaction": "O=C(NCCO)OCCl + Br ⇌ O=C(NCCO)OCBr + Cl", "reaction_enthalpy_ev": -0.153}
{"reaction": "O=C(O)NCCO + OCBr ⇌ O=C(NCCO)OCBr + O", "reaction_enthalpy_ev": -0.022}
{"reaction": "O=C(NCCO)OC(Cl)Br + Cl ⇌ O=C(NCCO)OCBr + ClCl", "reaction_enthalpy_ev": 1.095}
{"reaction": "O=C(NC(Cl)CO)OCBr + Cl ⇌ O=C(NCCO)OCBr + ClCl", "reaction_enthalpy_ev": 1.308}
{"reaction": "O=CCNC(=O)OCBr + [H][H] ⇌ O=C(NCCO)OCBr", "reaction_enthalpy_ev": -0.833}
{"reaction": "NCCO + O=C(O)OCBr ⇌ O=C(NCCO)OCBr + O", "reaction_enthalpy_ev": -0.389}
{"reaction": "CCNC(=O)OCBr + CO ⇌ O=C(NCCO)OCBr + C", "reaction_enthalpy_ev": -0.343}
{"reaction": "O=CN1CC(Br)C(Cl)C1=O + Cl ⇌ O=CN1CC(Br)CC1=O + ClCl", "reaction_enthalpy_ev": 1.115}
{"reaction": "O=CN1CC(Cl)(Br)CC1=O + Cl ⇌ O=CN1CC(Br)CC1=O + ClCl", "reaction_enthalpy_ev": 1.108}
{"reaction": "O=CN1CC=CC1=O + Br ⇌ O=CN1CC(Br)CC1=O", "reaction_enthalpy_ev": -0.511}
{"reaction": "O=CN1C=CCC1=O + Br ⇌ O=CN1CC(Br)CC1=O", "reaction_enthalpy_ev": -0.617}
{"reaction": "O=CN1CC(Cl)CC1=O + Br ⇌ O=CN1CC(Br)CC1=O + Cl", "reaction_enthalpy_ev": -0.075}
{"reaction": "NC1CC(=O)N(C=O)C1 + Br ⇌ O=CN1CC(Br)CC1=O + N", "reaction_enthalpy_ev": -0.094}
{"reaction": "O=C(O)N1CC(Br)CC1=O + O ⇌ O=CN1CC(Br)CC1=O + OO", "reaction_enthalpy_ev": 3.684}